# Computed reaction thermochemistry (gas phase, 298.15 K, ±0.03 eV)

reaction: type | heat of reaction (eV) | Gibbs energy of reaction (eV)
CSC1C(=O)NC1CF + chlorine (ClCl) → CSC1C(=O)NC1(Cl)CF + hydrogen chloride (Cl): chlorination of a saturated carbon | -1.320 | -1.263
CSC1C(=O)NC1CF + hydrogen peroxide (OO) → CS(=O)C1C(=O)NC1CF + water (O): oxidation of the sulfur atom with hydrogen peroxide | -2.256 | -2.190
CSC1C(=O)NC1CO + hydrogen peroxide (OO) → CS(=O)C1C(=O)NC1CO + water (O): oxidation of the sulfur atom with hydrogen peroxide | -2.367 | -2.263
CSC1C(=O)NC1CO → CSC1C(=O)NC1C=O + hydrogen ([H][H]): loss of hydrogen from the alcohol | 0.872 | 0.487